Calculated bond strengths (gas phase, 298.15 K, ±1.9 kJ/mol)

NC(=O)C=CC(=O)O:

bond	radicals formed	bond dissociation enthalpy (kJ/mol)
C-N	amino radical, [NH2] + O=[C]C=CC(=O)O	372
C-C	N[C]=O + [CH]=CC(=O)O	416
C-C	[CH]=CC(N)=O + O=[C]O	433
C-H	NC(=O)[C]=CC(=O)O + hydrogen atom, [H]	457
C-O	NC(=O)C=C[C]=O + hydroxyl radical, [OH]	458
O-H	NC(=O)C=CC([O])=O + hydrogen atom, [H]	462
C-H	NC(=O)C=[C]C(=O)O + hydrogen atom, [H]	466
N-H	[NH]C(=O)C=CC(=O)O + hydrogen atom, [H]	472

c1ncc(C2CC2)[nH]1:

bond	radicals formed	bond dissociation enthalpy (kJ/mol)
N-H	C1=NC=C(C2CC2)[N]1 + hydrogen atom, [H]	374
C-H	c1ncc([C]2CC2)[nH]1 + hydrogen atom, [H]	406
C-H	[CH]1CC1c1cnc[nH]1 + hydrogen atom, [H]	456
C-H	[c]1ncc(C2CC2)[nH]1 + hydrogen atom, [H]	486
C-H	[c]1nc[nH]c1C1CC1 + hydrogen atom, [H]	491
C-C	[c]1cnc[nH]1 + [CH]1CC1	504

C=CC(C)(C)C[N+](=O)[O-]:

bond	radicals formed	bond dissociation enthalpy (kJ/mol)
C-N	[CH2]C(C)(C)C=C + O=[N+][O-]	259
C-C	C=C[C](C)C + [CH2][N+](=O)[O-]	306
C-C	C=C[C](C)C[N+](=O)[O-] + methyl radical, [CH3]	307
C-C	vinyl radical, [CH]=C + C[C](C)C[N+](=O)[O-]	400
C-H	C=CC(C)(C)[CH][N+](=O)[O-] + hydrogen atom, [H]	411
C-H	[CH2]C(C)(C=C)C[N+](=O)[O-] + hydrogen atom, [H]	430
C-H	C=[C]C(C)(C)C[N+](=O)[O-] + hydrogen atom, [H]	453
C-H	[CH]=CC(C)(C)C[N+](=O)[O-] + hydrogen atom, [H]	464

NCC=CS:

bond	radicals formed	bond dissociation enthalpy (kJ/mol)
C-N	amino radical, [NH2] + [CH2]C=CS	287
C-H	N[CH]C=CS + hydrogen atom, [H]	321
S-H	NCC=C[S] + hydrogen atom, [H]	335
C-S	[CH]=CCN + sulfanyl radical, [SH]	364
C-C	[CH2]N + [CH]=CS	393
N-H	[NH]CC=CS + hydrogen atom, [H]	421
C-H	NCC=[C]S + hydrogen atom, [H]	440
C-H	NC[C]=CS + hydrogen atom, [H]	454

COC1CSC1OC:

bond	radicals formed	bond dissociation enthalpy (kJ/mol)
C-O	COC1CSC1[O] + methyl radical, [CH3]	332
C-O	methyl radical, [CH3] + COC1SCC1[O]	349
C-O	COC1[CH]SC1 + methoxy radical, C[O]	352
C-O	methoxy radical, C[O] + COC1[CH]CS1	373
C-H	CO[C]1SCC1OC + hydrogen atom, [H]	389
C-H	COC1[CH]SC1OC + hydrogen atom, [H]	398
C-H	CO[C]1CSC1OC + hydrogen atom, [H]	400
C-H	[CH2]OC1CSC1OC + hydrogen atom, [H]	405
C-H	[CH2]OC1SCC1OC + hydrogen atom, [H]	408